## Bond dissociation enthalpy by substituent (computed, gas phase, 298.15 K, from a machine-learned potential, ±1.8 kJ/mol)

| substituent | molecule | product | bond dissociation enthalpy (kJ/mol) |
| --- | --- | --- | --- |
| propynyl | CC#CCN(C=O)CS | CC#C[CH]N(C=O)CS + [H] | 347 |
| 2-furyl | O=CN(CS)Cc1ccco1 | O=CN([CH]c1ccco1)CS + [H] | 350 |
| 4-methylphenyl | Cc1ccc(CN(C=O)CS)cc1 | Cc1ccc([CH]N(C=O)CS)cc1 + [H] | 362 |
| H | CN(C=O)CS | [CH2]N(C=O)CS + [H] | 397 |
| bromo | O=CN(CS)CBr | O=CN([CH]Br)CS + [H] | 404 |
| 2-hydroxyethyl | O=CN(CS)CCCO | O=CN([CH]CCO)CS + [H] | 407 |
| acetoxy | CC(=O)OCN(C=O)CS | CC(=O)O[CH]N(C=O)CS + [H] | 417 |